**Proton affinities of CC(C)N1CCC(C(=O)O)CC1, computed (gas phase, 298.15 K, machine-learned potential, ±2 kJ/mol)**

| ion formed | atom | proton affinity (kJ/mol) |
| --- | --- | --- |
| CC(C)[NH+]1CCC(C(=O)O)CC1 | N | 986 |